Conformers (calculated, gas phase, atoms numbered as in the SMILES, hydrogens last, ±0.1 kcal/mol):

CO[C@@H]1CCC[C@@H]2CC[C@@H]3CCC[C@@H]3[C@H]21

conformer: shape, relative energy (kcal/mol)
1: C1-O2-C3-C4 -80°; O2 on C3 equatorial; C8 on C7 equatorial; C14 on C15 equatorial; C6 on C7 equatorial; C11 on C10 axial; C13 on C14 equatorial; C3 on C15 equatorial, 0.00
2: C1-O2-C3-C4 -74°, 1.19
3: C1-O2-C3-C4 48°; O2 on C3 equatorial; C8 on C7 equatorial; C14 on C15 equatorial; C6 on C7 equatorial; C11 on C10 axial; C13 on C14 equatorial; C3 on C15 equatorial, 2.16

COC(=O)[C@@H]1CCN(Cc2ccccc2)C1

1: C1-O2-C3-O4 1°; O2-C3-C5-C6 -167°; C7-N8-C9-C10 176°; N8-C9-C10-C11 130°, 0.00
2: C1-O2-C3-O4 1°; O2-C3-C5-C6 -172°; C7-N8-C9-C10 65°; N8-C9-C10-C11 -123°, 0.12

CC#CC/C(CO)=N/O

1: C3-C4-C5-C6 58°; C4-C5-C6-O7 11°; C5-C6-O7-H17 -64°; C5-N8-O9-H18 179°, 0.00
2: C3-C4-C5-C6 -58°; C4-C5-C6-O7 -117°; C5-C6-O7-H17 -60°; C5-N8-O9-H18 179°; hydrogen bond O7-H···O9 2.10 Å, 0.51
3: C3-C4-C5-C6 57°; C4-C5-C6-O7 118°; C5-C6-O7-H17 60°; C5-N8-O9-H18 -179°; hydrogen bond O7-H···O9 2.09 Å, 0.52
4: C3-C4-C5-C6 58°; C4-C5-C6-O7 -121°; C5-C6-O7-H17 -58°; C5-N8-O9-H18 -180°; hydrogen bond O7-H···O9 2.07 Å, 1.08
5: C3-C4-C5-C6 58°; C4-C5-C6-O7 -121°; C5-C6-O7-H17 -59°; C5-N8-O9-H18 -180°; hydrogen bond O7-H···O9 2.07 Å, 1.08

O=C(Oc1cccc(Nc2nnco2)c1)O[C@@H]1CNCSC1

1: O1-C2-O3-C4 6°; C2-O3-C4-C5 -121°; C7-C8-N9-C10 -180°; C8-N9-C10-N11 2°; O1-C2-O16-C17 -2°; O16 on C17 equatorial, 0.00
2: O1-C2-O3-C4 2°; C2-O3-C4-C5 80°; C7-C8-N9-C10 1°; C8-N9-C10-N11 1°; O1-C2-O16-C17 -1°; O16 on C17 equatorial, 0.41
3: O1-C2-O3-C4 -167°; C2-O3-C4-C5 -133°; C7-C8-N9-C10 161°; C8-N9-C10-N11 6°; O1-C2-O16-C17 6°; O16 on C17 equatorial, 0.81
4: O1-C2-O3-C4 2°; C2-O3-C4-C5 -122°; C7-C8-N9-C10 -169°; C8-N9-C10-N11 170°; O1-C2-O16-C17 0°; O16 on C17 equatorial, 2.04
5: O1-C2-O3-C4 -2°; C2-O3-C4-C5 97°; C7-C8-N9-C10 179°; C8-N9-C10-N11 -2°; O1-C2-O16-C17 0°; O16 on C17 equatorial, 2.37

Cc1ccc([C@@H](CO)CCl)cc1

1: C4-C5-C6-C7 96°; C5-C6-C7-O8 62°; C6-C7-O8-H21 -66°; C5-C6-C9-Cl10 167°, 0.00
2: C4-C5-C6-C7 90°; C5-C6-C7-O8 61°; C6-C7-O8-H21 -63°; C5-C6-C9-Cl10 60°, 0.49
3: C4-C5-C6-C7 -62°; C5-C6-C7-O8 70°; C6-C7-O8-H21 173°; C5-C6-C9-Cl10 172°, 0.75
4: C4-C5-C6-C7 129°; C5-C6-C7-O8 180°; C6-C7-O8-H21 -84°; C5-C6-C9-Cl10 -75°, 0.83

O=C(Nc1nn[nH]n1)c1ccccc1C(=O)Nc1nccs1

1: O1-C2-N3-C4 -155°; C2-N3-C4-N5 27°; O1-C2-C9-C10 -114°; C13-C14-C15-O16 48°; C14-C15-N17-C18 -177°; hydrogen bond N17-H···N5 2.05 Å, 0.00
2: O1-C2-N3-C4 1°; C2-N3-C4-N5 173°; O1-C2-C9-C10 124°; C13-C14-C15-O16 30°; C14-C15-N17-C18 179°; hydrogen bond N17-H···O1 1.84 Å, 0.30
3: O1-C2-N3-C4 -175°; C2-N3-C4-N5 -52°; O1-C2-C9-C10 -58°; C13-C14-C15-O16 -41°; C14-C15-N17-C18 175°, 0.55
4: O1-C2-N3-C4 -167°; C2-N3-C4-N5 30°; O1-C2-C9-C10 -116°; C13-C14-C15-O16 -28°; C14-C15-N17-C18 -180°; hydrogen bond N17-H···O1 1.88 Å, 1.42
5: O1-C2-N3-C4 -4°; C2-N3-C4-N5 3°; O1-C2-C9-C10 -31°; C13-C14-C15-O16 -123°; C14-C15-N17-C18 -178°; hydrogen bond N3-H···O16 1.82 Å, 1.85